Calculated bond strengths (gas phase, 298.15 K, from a machine-learned potential, ±0.02 eV)

O=C(Nc1ccn[nH]1)c1ccc(C(F)F)n1C#Cc1cccnn1:

bond,radicals formed,bond dissociation enthalpy (eV)
C-N,O=[C]c1ccc(C(F)F)n1C#Cc1cccnn1 + [NH]c1ccn[nH]1,3.559
N-H,O=C([N]c1ccn[nH]1)c1ccc(C(F)F)n1C#Cc1cccnn1 + hydrogen atom ([H]),3.922
C-H,O=C(Nc1ccn[nH]1)c1ccc([C](F)F)n1C#Cc1cccnn1 + hydrogen atom ([H]),4.088
N-H,O=C(NC1=CC=N[N]1)c1ccc(C(F)F)n1C#Cc1cccnn1 + hydrogen atom ([H]),4.364
C-F,O=C(Nc1ccn[nH]1)c1ccc([CH]F)n1C#Cc1cccnn1 + fluorine atom ([F]),4.558
C-N,O=C(Nc1ccn[nH]1)C1=CC=C(C(F)F)[N]1 + [C]#Cc1cccnn1,4.626
C-H,O=C(Nc1ccn[nH]1)c1ccc(C(F)F)n1C#Cc1cc[c]nn1 + hydrogen atom ([H]),4.802
C-H,O=C(Nc1ccn[nH]1)c1ccc(C(F)F)n1C#Cc1c[c]cnn1 + hydrogen atom ([H]),4.865
C-C,O=C(Nc1ccn[nH]1)c1cc[c]n1C#Cc1cccnn1 + F[CH]F,4.881
C-H,O=C(Nc1ccn[nH]1)c1ccc(C(F)F)n1C#Cc1[c]ccnn1 + hydrogen atom ([H]),4.895
C-C,O=[C]Nc1ccn[nH]1 + FC(F)c1cc[c]n1C#Cc1cccnn1,4.997
C-H,O=C(Nc1c[c]n[nH]1)c1ccc(C(F)F)n1C#Cc1cccnn1 + hydrogen atom ([H]),5.109
C-N,[NH]C(=O)c1ccc(C(F)F)n1C#Cc1cccnn1 + [c]1ccn[nH]1,5.178
C-H,O=C(Nc1ccn[nH]1)c1c[c]c(C(F)F)n1C#Cc1cccnn1 + hydrogen atom ([H]),5.274
C-H,O=C(Nc1ccn[nH]1)c1[c]cc(C(F)F)n1C#Cc1cccnn1 + hydrogen atom ([H]),5.275
C-H,O=C(Nc1[c]cn[nH]1)c1ccc(C(F)F)n1C#Cc1cccnn1 + hydrogen atom ([H]),5.364
C-C,[C]#Cn1c(C(=O)Nc2ccn[nH]2)ccc1C(F)F + [c]1cccnn1,5.596

Fc1ncsc1Cl:

bond,radicals formed,bond dissociation enthalpy (eV)
C-Cl,Fc1[c]scn1 + chlorine atom ([Cl]),4.256
C-H,Fc1n[c]sc1Cl + hydrogen atom ([H]),4.860
C-F,fluorine atom ([F]) + Clc1[c]ncs1,5.506

CS(=O)(=O)CC(=O)NCS:

bond,radicals formed,bond dissociation enthalpy (eV)
C-S,[CH2]NC(=O)CS(C)(=O)=O + sulfanyl radical ([SH]),2.949
C-S,C[S](=O)=O + [CH2]C(=O)NCS,2.958
C-S,methyl radical ([CH3]) + O=C(C[S](=O)=O)NCS,3.218
S-H,CS(=O)(=O)CC(=O)NC[S] + hydrogen atom ([H]),3.767
C-H,CS(=O)(=O)CC(=O)N[CH]S + hydrogen atom ([H]),3.978
C-C,[CH2]S(C)(=O)=O + O=[C]NCS,3.981
C-N,CS(=O)(=O)CC([NH])=O + [CH2]S,4.017
C-H,CS(=O)(=O)[CH]C(=O)NCS + hydrogen atom ([H]),4.312
C-N,CS(=O)(=O)C[C]=O + [NH]CS,4.375
C-H,[CH2]S(=O)(=O)CC(=O)NCS + hydrogen atom ([H]),4.539
N-H,CS(=O)(=O)CC(=O)[N]CS + hydrogen atom ([H]),4.715